Enthalpies of isomers, computed (gas phase, 298.15 K)

C4H5NO3S (±0.018 eV):

isomer: ΔH relative to the lowest isomer listed (eV)
- NS(=O)(=O)c1ccco1: 0.000
- CS(=O)(=O)c1cnco1: 0.021
- CS(=O)(=O)c1ncco1: 0.135
- CS(=O)(=O)c1cnoc1: 0.936
- CS(=O)(=O)c1ccon1: 1.010
- CS(=O)(=O)c1ccno1: 1.065

C11H13NO2 (±0.01 eV):

- COC(=O)C/N=C/Cc1ccccc1: 0.000
- COC(=O)C/N=C\Cc1ccccc1: 0.119

C5H5N3O4 (±0.02 eV):

- O=C(O)NC(=O)Cc1ncno1: 0.000
- COC(=O)OC(=O)c1c[nH]nn1: 0.946
- NC(=O)COC(=O)c1cnno1: 1.514
- CC(=O)Nc1nonc1C(=O)O: 1.599
- O/N=C/c1noc(/C=N/O)c1O: 4.978